Bond dissociation enthalpies of C=Cc1cccc(OCC(C)(C)C)c1, computed (gas phase, 298.15 K, from a machine-learned potential, ±2 kJ/mol)

{"bond": "C-C", "radicals_formed": "vinyl radical, [CH]=C + CC(C)(C)COc1c[c]ccc1", "bond_dissociation_enthalpy_kj_per_mol": 484.2}
{"bond": "C-H", "radicals_formed": "C=Cc1[c]ccc(OCC(C)(C)C)c1 + hydrogen atom, [H]", "bond_dissociation_enthalpy_kj_per_mol": 474.0}
{"bond": "C-H", "radicals_formed": "C=Cc1cc[c]c(OCC(C)(C)C)c1 + hydrogen atom, [H]", "bond_dissociation_enthalpy_kj_per_mol": 473.4}
{"bond": "C-H", "radicals_formed": "C=Cc1c[c]cc(OCC(C)(C)C)c1 + hydrogen atom, [H]", "bond_dissociation_enthalpy_kj_per_mol": 470.6}
{"bond": "C-H", "radicals_formed": "C=Cc1[c]c(OCC(C)(C)C)ccc1 + hydrogen atom, [H]", "bond_dissociation_enthalpy_kj_per_mol": 469.6}
{"bond": "C-H", "radicals_formed": "[CH]=Cc1cccc(OCC(C)(C)C)c1 + hydrogen atom, [H]", "bond_dissociation_enthalpy_kj_per_mol": 463.5}
{"bond": "C-H", "radicals_formed": "C=[C]c1cccc(OCC(C)(C)C)c1 + hydrogen atom, [H]", "bond_dissociation_enthalpy_kj_per_mol": 432.1}
{"bond": "C-H", "radicals_formed": "[CH2]C(C)(C)COc1cccc(C=C)c1 + hydrogen atom, [H]", "bond_dissociation_enthalpy_kj_per_mol": 429.5}
{"bond": "C-O", "radicals_formed": "C=Cc1c[c]ccc1 + CC(C)(C)C[O]", "bond_dissociation_enthalpy_kj_per_mol": 425.3}
{"bond": "C-H", "radicals_formed": "C=Cc1cccc(O[CH]C(C)(C)C)c1 + hydrogen atom, [H]", "bond_dissociation_enthalpy_kj_per_mol": 405.8}
{"bond": "C-C", "radicals_formed": "C=Cc1cccc(OC[C](C)C)c1 + methyl radical, [CH3]", "bond_dissociation_enthalpy_kj_per_mol": 371.4}
{"bond": "C-C", "radicals_formed": "[CH2]Oc1cccc(C=C)c1 + tert-butyl radical, C[C](C)C", "bond_dissociation_enthalpy_kj_per_mol": 361.3}
{"bond": "C-O", "radicals_formed": "C=Cc1cccc([O])c1 + [CH2]C(C)(C)C", "bond_dissociation_enthalpy_kj_per_mol": 289.7}